# Enthalpies of isomers, calculated (gas phase, 298.15 K)

## C8H16O2 (±1.9 kJ/mol)

isomer	relative enthalpy (kJ/mol)
CC[C@@](O)(CC1CC1)OC	155.3
CCO[C@@H]1[C@@H](C)[C@@H]1[C@H](C)O	174.6
CO[C@H]1CC[C@H](CO)CC1	96.5
CCC[C@@H](C)COC(C)=O	12.8
C[C@@H](CO)OC1CCCC1	94.8
CCCC[C@@H](C)OC(C)=O	0.0
CCC(=O)[C@@H](O)C(C)(C)C	44.2
CCC[C@@H](C=O)CCCO	98.0
CC(=O)C[C@@H](O)CC(C)C	38.3
CC(C)(C)CO/C=C/CO	144.3
COC(=O)C[C@@H](C)C(C)C	21.6
CC[C@@H](C)CCC(=O)OC	25.1

## C7H12FNO (±1.9 kJ/mol)

isomer	relative enthalpy (kJ/mol)
C=CCC/C(=N\CF)OC	0.0
CC(C)[C@@H]1CC(=O)N(F)C1	34.3

## C7H7NO2 (±1.9 kJ/mol)

isomer	relative enthalpy (kJ/mol)
C#Cc1cc(CN)c(O)o1	262.5
C=Cc1cocc1C(N)=O	101.9
Nc1ccc(C=O)c(O)c1	0.0
C#CCc1cc(OC)no1	389.9

## C9H15NO3 (±1 kJ/mol)

isomer	relative enthalpy (kJ/mol)
CN(C)[C@@H]1CCC(=O)[C@H](C(=O)O)C1	6.0
CN(C)[C@@H]1CCC(=O)[C@@H](C(=O)O)C1	0.0

## C11H13FN6O3S2 (±1.4 kJ/mol)

isomer	relative enthalpy (kJ/mol)
N[C@@]1(SCC(=O)Nc2ncco2)CS[C@H]([C@@H](F)c2nnon2)C1	5.8
N[C@@]1(SCC(=O)Nc2ncco2)CS[C@@H]([C@H](F)c2nnon2)C1	0.2
N[C@@]1(SCC(=O)Nc2ncco2)CS[C@@H]([C@@H](F)c2nnon2)C1	0.0
N[C@@]1(SCC(=O)Nc2ncco2)CS[C@H]([C@H](F)c2nnon2)C1	1.2

## C18H21N5S (±4 kJ/mol)

isomer	relative enthalpy (kJ/mol)
CC(C)c1cnc2ncnnc2c1C#CN1CSC[C@@H]2CCC[C@H]21	0.0
C=Cc1ncncc1/N=N/[C@@H]1CC[C@@H]1NCc1ccc(SC)cc1	6.1

## C12H17N3O3S (±3 kJ/mol)

isomer	relative enthalpy (kJ/mol)
CCO[C@@H]1CC[C@H](NC(=O)c2nsc(C(C)=O)n2)C1	0.0
Nc1ncc(OC(=O)[C@@H]2CCCSCC2)cc1NO	138.4
O=C(O[C@@H]1CN[C@H]2CCCCO[C@@H]2C1)c1ncsn1	57.3

## C6H10O (±0.7 kJ/mol)

isomer	relative enthalpy (kJ/mol)
O[C@@H]1[C@H]2CCC[C@@H]12	0.0
O[C@H]1[C@H]2CCC[C@@H]12	4.0